**Enthalpies of isomers (computed, gas phase, 298.15 K)**

C12H15NO2 (±1 kJ/mol):

isomer: relative enthalpy (kJ/mol)
CC(C)/C(O)=C/C(=O)Cc1ccncc1: 0.0
CC(C)/C(O)=C\C(=O)Cc1ccncc1: 43.8

C17H22N2O2SSi (±1.4 kJ/mol):

C[C@H](Sc1ncc2c(n1)O[C@@H](C[Si](C)(C)C)O2)c1ccccc1: 0.0
C[C@H](Sc1ncc2c(n1)O[C@H](C[Si](C)(C)C)O2)c1ccccc1: 3.1

C5H8O3 (±1.5 kJ/mol):

C[C@H](CC=O)C(=O)O: 0.0
O=C[C@H]1CO[C@@H](O)C1: 90.2
CO/C=C/C(=O)OC: 111.3

C6H12OS (±0.8 kJ/mol):

OC[C@H]1CC[C@H](S)C1: 0.0
OC[C@H]1CC[C@@H](S)C1: 0.1

C4H11NSi (±0.7 kJ/mol):

C/C([SiH3])=C/CN: 0.0
C/C([SiH3])=C\CN: 3.7

C6H13NOS (±1.7 kJ/mol):

CC(=O)NCC(C)(C)S: 0.0
CSCC[C@H](C)C(N)=O: 6.0
CSCC(C)(C)C(N)=O: 8.9
CC(=O)NCC[C@H](C)S: 19.0